# Deprotonation enthalpies, calculated (gas phase, 298.15 K, machine-learned potential, ±0.02 eV)

## C#CCc1cccc(CCO)c1

ion formed            atom  deprotonation enthalpy (eV)
C#CCc1cccc(CC[O-])c1  O     16.037
[C-]#CCc1cccc(CCO)c1  C     16.131

## CCCOC(=O)NCC(=O)OC

ion formed              atom  deprotonation enthalpy (eV)
CCCOC(=O)[N-]CC(=O)OC   N     15.448
CCCOC(=O)N[CH-]C(=O)OC  C     15.689

## C=CC(OC(=O)CSC)C(N)=O

ion formed                 atom  deprotonation enthalpy (eV)
C=CC(OC(=O)[CH-]SC)C(N)=O  C     15.053
C=CC(OC(=O)CSC)C([NH-])=O  N     15.258
C=C[C-](OC(=O)CSC)C(N)=O   C     15.353

## CC(C)(C)c1nc(C(=O)O)co1

ion formed                  atom  deprotonation enthalpy (eV)
CC(C)(C)c1nc(C(=O)[O-])co1  O     14.824

## O=[N+]([O-])c1cccc(CO)n1

ion formed                   atom  deprotonation enthalpy (eV)
O=[N+]([O-])c1cccc(C[O-])n1  O     15.557

## O=C(O)C1CCC(CO)C1

ion formed            atom  deprotonation enthalpy (eV)
O=C([O-])C1CCC(CO)C1  O     14.446
O=C(O)[C-]1CCC(CO)C1  C     15.819
O=C(O)C1CCC(C[O-])C1  O     15.965